Computed reaction energies (gas phase, 298.15 K, from a machine-learned potential, ±4 kJ/mol)

reaction,type,ΔH (kJ/mol)
CC(=O)c1cccc(C(N)=O)c1B(O)O + O (water) ⇌ CC(O)(O)c1cccc(C(N)=O)c1B(O)O,hydration of the carbonyl group,6
CC(=O)c1cccc(C(N)=O)c1B(O)O + CO (methanol) ⇌ COC(C)(O)c1cccc(C(N)=O)c1B(O)O,addition of methanol to the carbonyl group,-17
CC(=O)c1cccc(C(N)=O)c1B(O)O + C (methane) ⇌ CC (ethane) + NC(=O)c1cccc(C=O)c1B(O)O,exchange of groups with methane,55
CC(=O)c1cccc(C(N)=O)c1B(O)O + [H][H] (hydrogen) ⇌ CC(O)c1cccc(C(N)=O)c1B(O)O,hydrogenation of the C=O bond,-48
CC(=O)c1cccc(C(N)=O)c1CN + [H][H] (hydrogen) ⇌ CC(O)c1cccc(C(N)=O)c1CN,hydrogenation of the C=O bond,-58
CC(=O)c1cccc(C(N)=O)c1CN + ClCl (chlorine) ⇌ CC(=O)c1cccc(C(N)=O)c1C(N)Cl + Cl (hydrogen chloride),chlorination of a saturated carbon,-119
CC(=O)c1cccc(C(N)=O)c1CN + O[N+](=O)[O-] (nitric acid) ⇌ CC(=O)c1c([N+](=O)[O-])ccc(C(N)=O)c1CN + O (water),nitration of the aromatic ring with nitric acid,-111
CC(=O)c1cccc(C(N)=O)c1CN + C (methane) ⇌ CC (ethane) + NCc1c(C=O)cccc1C(N)=O,exchange of groups with methane,35
CC(=O)c1cccc(CCNO)c1C(C)(C)C + CO (methanol) ⇌ COC(C)(O)c1cccc(CCNO)c1C(C)(C)C,addition of methanol to the carbonyl group,2
CC(=O)c1cccc(CCNO)c1C(C)(C)C + O (water) ⇌ CC(C)(C)c1c(CCNO)cccc1C(C)(O)O,hydration of the carbonyl group,17
CC(=O)c1cccc(CCNO)c1C(C)(C)C + O[N+](=O)[O-] (nitric acid) ⇌ CC(=O)c1cc([N+](=O)[O-])cc(CCNO)c1C(C)(C)C + O (water),nitration of the aromatic ring with nitric acid,-130
CC(=O)c1cccc(CCNO)c1C(C)(C)C + NO (hydroxylamine) ⇌ CC(=NO)c1cccc(CCNO)c1C(C)(C)C + O (water),oxime formation,-44
CC(=O)c1cccc(NC(=O)Nc2cnn(C=CF)c2)c1 + C#N (hydrogen cyanide) ⇌ CC(O)(C#N)c1cccc(NC(=O)Nc2cnn(C=CF)c2)c1,addition of hydrogen cyanide to the carbonyl group,-28
CC(=O)c1cccc(NC(=O)Nc2cnn(C=CF)c2)c1 + ClCl (chlorine) ⇌ CC(=O)c1cc(Cl)cc(NC(=O)Nc2cnn(C=CF)c2)c1 + Cl (hydrogen chloride),chlorination of the aromatic ring,-119
CC(=O)c1cccc(NC(=O)Nc2cnn(C=CF)c2)c1 + O (water) ⇌ CC(=O)c1cccc(NC(=O)Nc2cnn(CC(O)F)c2)c1,addition of water to the C=C bond,-92
CC(=O)c1cccc(NC(=O)Nc2cnn(C=CF)c2)c1 + NO (hydroxylamine) ⇌ CC(=NO)c1cccc(NC(=O)Nc2cnn(C=CF)c2)c1 + O (water),oxime formation,-34